## Calculated deprotonation enthalpies (isolated molecules, 298.15 K, machine-learned potential, ±2 kJ/mol)

### C#Cc1cccc(C(C)(C)C)c1C(C)=O

ion formed: atom | deprotonation enthalpy (kJ/mol)
C#Cc1cccc(C(C)(C)C)c1C([CH2-])=O: C | 1503
[C-]#Cc1cccc(C(C)(C)C)c1C(C)=O: C | 1526

### C#Cc1cccc(C(C)C)c1C#C

[C-]#Cc1c(C#C)cccc1C(C)C: C | 1538
[C-]#Cc1cccc(C(C)C)c1C#C: C | 1547

### C#Cc1cccc(C)c1Cl

[C-]#Cc1cccc(C)c1Cl: C | 1542

### C#Cc1cccc(C=O)c1C(=O)OC

[C-]#Cc1cccc(C=O)c1C(=O)OC: C | 1507

### C#Cc1cccc(C=O)c1N

C#Cc1cccc(C=O)c1[NH-]: N | 1479
[C-]#Cc1cccc(C=O)c1N: C | 1515

### C#Cc1cccc(CN)c1S

C#Cc1cccc(CN)c1[S-]: S | 1392
[C-]#Cc1cccc(CN)c1S: C | 1506